**Geometry (calculated, gas phase, Å, at the energy minimum)**

38
C14H16F3NO4
H 0.07 0.79 2.74
H 1.84 3.28 -2.97
F -1.15 1.19 -3.89
H 0.88 2.22 -4.00
H 2.04 2.93 -0.57
C -0.94 -1.28 -0.35
O 0.70 -0.47 -2.77
O -0.51 0.07 4.73
C -1.11 -0.96 4.53
H -1.09 -1.70 6.52
C -1.74 -1.76 5.65
C -1.26 -1.74 0.91
H -1.79 -2.68 1.02
N -1.31 -1.50 3.28
O 0.82 1.80 0.55
H 2.38 1.19 -0.64
H 1.35 -1.86 -1.35
H -2.69 -1.31 5.91
F -1.98 -0.50 -2.87
C -0.23 0.21 1.89
C 1.73 -1.26 -2.17
H 2.40 0.64 -3.67
H -1.21 -1.87 -1.21
F -2.13 1.46 -1.99
C 0.02 0.46 -1.93
C 1.51 2.25 -3.11
H -1.82 -2.36 3.25
C -0.93 -0.98 2.04
H -0.08 2.59 -1.74
C -0.26 -0.07 -0.54
H 2.55 -0.64 -1.81
H 2.09 -1.91 -2.96
C 0.71 1.85 -1.87
C 0.11 0.64 0.60
H -1.90 -2.80 5.39
C -1.33 0.65 -2.68
C 1.59 1.94 -0.63
O 2.69 1.49 -3.31
SMILES: CO[C@@]1(C(F)(F)F)c2ccc(NC(C)=O)cc2OC[C@H]1CO

28
C10H11FN2O3S
H -2.95 1.77 3.43
O -2.87 1.53 0.91
O 0.72 -1.70 -0.75
H -1.21 1.40 3.53
H -0.97 -0.85 1.69
N 0.91 1.42 2.19
H -1.57 0.64 -0.88
C 0.37 0.73 1.22
C 0.53 0.05 -2.38
C 0.37 -0.34 -0.92
C -1.08 -0.21 -0.40
H -2.38 0.09 3.58
O -1.12 -1.22 -3.08
C 2.05 -2.02 -1.11
C -2.17 1.07 3.15
F 1.53 0.90 -2.63
H -1.64 -1.11 -0.63
H 2.23 -1.83 -2.17
C 2.34 1.17 0.15
H 2.77 -1.45 -0.52
C -0.98 0.07 1.11
S 2.41 1.90 1.68
C -2.10 0.96 1.65
N -0.10 -0.32 -3.41
H 2.18 -3.08 -0.91
H 3.14 1.25 -0.57
H -1.52 -1.39 -3.94
C 1.12 0.55 0.03
SMILES: CO[C@@]1(/C(F)=N\O)C[C@H](C(C)=O)c2nscc21

37
C12H16F3N3O2S
H 2.83 -1.40 -2.53
S -4.12 -0.25 1.23
O 1.52 -0.11 1.60
C 1.16 -2.61 -0.42
H 1.17 -0.83 -2.50
H -0.35 0.11 -1.08
C -4.68 -0.94 -0.23
C -0.12 0.13 -0.01
C -3.94 -0.49 -1.28
C 2.12 -0.80 -1.96
C 1.39 -0.06 0.19
H 3.67 0.72 -1.86
F -3.23 2.19 2.69
H 2.80 0.06 3.14
C -2.93 0.61 0.32
N 2.17 0.99 -0.41
H 3.15 -1.30 2.06
F -0.82 -0.91 0.59
H -1.62 3.18 2.00
H 2.93 -1.46 -0.11
C 1.94 -1.31 -0.54
F -3.25 3.36 0.87
C -0.64 1.45 0.57
H 2.15 1.32 -2.51
O 0.05 2.43 0.72
H 3.54 0.36 1.55
C -2.46 2.60 1.65
H 0.97 -2.86 0.63
H -5.52 -1.61 -0.25
N -1.99 1.45 0.94
N -2.95 0.41 -0.96
C 2.59 0.65 -1.77
H 1.77 1.90 -0.28
C 2.83 -0.26 2.10
H 0.20 -2.55 -0.92
H 1.73 -3.42 -0.87
H -4.08 -0.76 -2.31
SMILES: CO[C@@]1([C@@H](F)C(=O)N(c2nccs2)C(F)F)NCC[C@@H]1C

22
C7H10F2N2O
C 0.12 -0.54 2.18
H -0.75 -1.74 -1.60
H -1.36 1.27 1.13
C 0.51 0.71 -2.29
H 1.98 -0.35 0.54
H 0.85 2.26 0.69
H 2.10 1.33 -1.11
O -1.05 -1.45 0.44
N -0.78 0.90 0.39
H 1.22 -1.28 -0.73
C -1.55 -1.55 -0.88
F 0.86 -1.65 2.40
F 0.85 0.52 2.62
C -0.18 -0.37 0.69
C 1.10 0.92 -0.96
C 0.23 1.83 -0.10
N 0.04 0.55 -3.33
H -2.23 -2.39 -0.88
H -2.07 -0.64 -1.18
H -0.80 -0.60 2.76
C 1.13 -0.38 -0.13
H -0.23 2.64 -0.67
SMILES: CO[C@@]1(C(F)F)C[C@@H](C#N)CN1

22
C7H10F2N2O
C 1.34 0.91 -2.46
N 2.07 1.39 -3.21
F 1.43 0.09 2.62
H -0.21 2.25 -0.78
H -1.46 1.44 -1.76
H -0.12 -2.56 -0.35
H -1.25 -3.17 0.86
C 0.40 0.31 -1.51
H -0.08 -0.54 -1.99
C 1.06 -0.12 -0.19
H -1.77 -1.87 -0.24
C -0.67 1.28 -1.02
H 1.80 0.62 0.10
C 0.30 0.62 2.11
C -0.93 -2.28 0.33
H -1.77 1.12 0.74
H -0.48 0.57 2.86
H 1.54 -1.09 -0.23
O -0.49 -1.37 1.31
C -0.10 -0.10 0.83
N -1.18 0.57 0.14
F 0.56 1.93 1.83
SMILES: CO[C@@]1(C(F)F)C[C@H](C#N)CN1

19
C6H9F3O
H -0.65 -1.10 -2.00
H 0.96 -2.74 -0.92
H 2.02 -1.36 -0.49
H 0.78 -0.06 -2.20
O 0.79 1.07 0.00
C 0.13 -1.25 0.54
H 1.59 2.36 1.33
C -1.58 0.61 -0.12
H -0.15 2.54 1.13
H -0.76 -1.85 0.65
C -0.17 0.08 -0.22
F 0.74 -1.14 1.76
H 0.51 1.17 2.07
C 0.21 -0.67 -1.51
C 0.66 1.82 1.21
F -2.47 -0.38 -0.41
C 0.99 -1.69 -0.64
F -1.77 1.59 -1.04
H -1.85 1.01 0.86
SMILES: CO[C@@]1(C(F)F)CC[C@H]1F